# Bond dissociation enthalpy by substituent (computed, isolated molecules, 298.15 K, from a machine-learned potential, ±0.5 kcal/mol)

substituent,molecule,product,bond dissociation enthalpy (kcal/mol)
vinyl,C=CC1CC(=O)N(c2ccccc2)C1,C=C[C]1CC(=O)N(c2ccccc2)C1 + [H],83.3
trifluoromethyl,O=C1CC(C(F)(F)F)CN1c1ccccc1,O=C1C[C](C(F)(F)F)CN1c1ccccc1 + [H],99.4
nitro,O=C1CC([N+](=O)[O-])CN1c1ccccc1,O=C1C[C]([N+](=O)[O-])CN1c1ccccc1 + [H],93.8
acetoxy,CC(=O)OC1CC(=O)N(c2ccccc2)C1,CC(=O)O[C]1CC(=O)N(c2ccccc2)C1 + [H],99.5
methoxycarbonyl,COC(=O)C1CC(=O)N(c2ccccc2)C1,COC(=O)[C]1CC(=O)N(c2ccccc2)C1 + [H],90.4
formyl,O=CC1CC(=O)N(c2ccccc2)C1,O=C[C]1CC(=O)N(c2ccccc2)C1 + [H],87.5
cyclopropyl,O=C1CC(C2CC2)CN1c1ccccc1,O=C1C[C](C2CC2)CN1c1ccccc1 + [H],95.0
methyl,CC1CC(=O)N(c2ccccc2)C1,C[C]1CC(=O)N(c2ccccc2)C1 + [H],96.4

substituent,molecule,product,bond dissociation enthalpy (kcal/mol)
methyl,Cc1cc(F)n[nH]1,CC1=CC(F)=N[N]1 + [H],102.5
carboxy,O=C(O)c1cc(F)n[nH]1,O=C(O)C1=CC(F)=N[N]1 + [H],109.3
methoxycarbonyl,COC(=O)c1cc(F)n[nH]1,COC(=O)C1=CC(F)=N[N]1 + [H],109.0
phenyl,Fc1cc(-c2ccccc2)[nH]n1,FC1=N[N]C(c2ccccc2)=C1 + [H],98.9
hydroxymethyl,OCc1cc(F)n[nH]1,OCC1=CC(F)=N[N]1 + [H],103.9
H,Fc1cc[nH]n1,FC1=N[N]C=C1 + [H],105.5
methylthio,CSc1cc(F)n[nH]1,CSC1=CC(F)=N[N]1 + [H],95.9
chloro,Fc1cc(Cl)[nH]n1,FC1=N[N]C(Cl)=C1 + [H],102.0